Reaction energies (calculated, isolated molecules, 298.15 K, from a machine-learned potential, ±3 kJ/mol):

reaction: ΔH (kJ/mol); ΔG (kJ/mol)
- CP(C)C(O)(O)CC#N + chlorine (ClCl) → CP(C)C(O)(O)C(Cl)C#N + hydrogen chloride (Cl): -91.3; -87.8
- C#Cc1ccncc1C(F)(F)F + chlorine (ClCl) → C#Cc1c(Cl)cncc1C(F)(F)F + hydrogen chloride (Cl): -112.0; -109.9
- C1CCC23CCC2NCSC3C1 + hydrogen ([H][H]) → C1CCC2SCNCCCC2C1: -88.4; -56.1
- NC(=O)c1ccc(F)cn1 + water (O) → ammonia (N) + O=C(O)c1ccc(F)cn1: 16.5; 18.3
- CC(=O)C=CCC(C)(C)C + hydrogen chloride (Cl) → CC(=O)C(Cl)CCC(C)(C)C: -42.7; 2.1
- CC(=O)OCC(=O)Nc1cccc(S(C)(=O)=O)c1 + chlorine (ClCl) → CC(=O)OCC(=O)Nc1cc(S(C)(=O)=O)ccc1Cl + hydrogen chloride (Cl): -121.4; -120.9